**Computed deprotonation enthalpies (gas phase, 298.15 K, from a machine-learned potential, ±0.5 kcal/mol)**

**COC(=O)NCC(C)C**

ion formed	atom	deprotonation enthalpy (kcal/mol)
COC(=O)[N-]CC(C)C	N	359.8

**COC(=O)NCC1CC1**

ion formed	atom	deprotonation enthalpy (kcal/mol)
COC(=O)[N-]CC1CC1	N	359.7